# Fish of single atoms of C, C15, computed

Start (Å):
C (3.98, -0.02, -0.06); C (2.74, 0.70, 0.03); C (1.46, 1.34, -0.04); C (0.13, 1.93, -0.00); C (-0.89, 1.24, -0.03); C (-1.94, 0.30, 0.03); C (-3.02, -0.62, 0.02); C (-4.01, -1.42, 0.16); C (-4.06, 0.05, -0.05); C (-4.02, 1.42, -0.01); C (-3.02, 0.61, -0.07); C (-1.00, -1.29, 0.01); C (0.14, -1.92, 0.10); C (1.37, -1.27, 0.09); C (2.75, -0.65, -0.04)

Relaxed: C15
Energy released: 23.6 eV, ±2%


# Ladder of single atoms of Cl and Na, Na8Cl8

Start (Å):
Na (0.00, 2.48, 0.00); Na (-0.03, 4.99, 0.05); Na (-0.05, 7.57, 0.02); Na (-0.19, 10.08, -0.06); Na (0.02, 12.60, 0.00); Na (-0.04, 15.12, 0.02); Cl (5.29, 0.15, -0.05); Cl (5.23, 2.57, -0.01); Cl (5.28, 5.00, -0.01); Cl (5.34, 7.49, -0.09); Cl (5.30, 9.99, 0.05); Cl (5.30, 12.61, -0.01); Cl (5.23, 15.11, 0.09); Na (2.62, 2.89, -0.01); Cl (2.68, 7.92, -0.02); Na (2.59, 12.81, 0.07)

Relaxed: Na8Cl8
Energy released: 515 kcal/mol, ±2%

Relaxed positions (Å):
Na (0.26, 7.77, 2.13); Na (4.18, 7.34, 1.72); Na (2.21, 8.57, -1.29); Na (1.82, 11.79, -2.86); Na (-1.61, 9.79, 0.49); Na (1.60, 11.32, 0.74); Cl (5.27, 0.55, 0.28); Cl (5.35, 2.36, 1.17); Cl (5.09, 5.02, 2.33); Cl (3.82, 9.71, 0.74); Cl (2.02, 6.38, 0.33); Cl (3.63, 9.92, -3.13); Cl (2.87, 13.08, -0.85); Na (3.17, 4.15, 0.91); Cl (0.16, 10.36, -1.46); Na (4.70, 11.26, -1.17)


# Snake of single atoms of C, H and S, C5H4S3

Start (Å):
C -0.03 -0.06 0.10
C 0.75 1.29 0.06
S 2.01 2.00 -0.03
S 3.01 1.12 0.04
H 3.99 -0.22 0.02
S 4.75 -1.39 -0.01
H 6.27 -1.98 -0.04
H 7.16 -0.88 -0.13
H 7.90 0.47 0.06
C 8.95 1.66 0.00
C 10.24 1.88 -0.00
C 11.18 0.66 0.02

Relaxed: C2S2, H2S, C3 and H2
Energy released: 566 kcal/mol, ±2%

Relaxed positions (Å):
C 1.19 0.58 0.47
C 2.06 1.48 0.21
S 3.06 2.56 -0.44
S 4.89 2.31 0.08
H 2.87 -1.35 0.11
S 4.11 -1.64 -0.31
H 4.63 -0.69 0.48
H 7.61 -1.39 -0.66
H 7.45 -1.71 -0.01
C 8.16 1.68 0.07
C 9.43 1.41 0.03
C 10.72 1.29 0.05


# Snake of single atoms of Si, Si12

Start (Å):
Si (0.00, 0.00, 0.03); Si (1.26, 2.01, -0.05); Si (3.06, 3.11, -0.07); Si (4.72, 1.49, -0.03); Si (6.08, -0.36, 0.04); Si (7.45, -2.15, -0.13); Si (9.19, -3.02, -0.05); Si (10.77, -1.30, -0.08); Si (12.06, 0.67, 0.02); Si (13.44, 2.44, -0.16); Si (15.46, 2.76, -0.00); Si (16.83, 0.98, -0.05)

Relaxed: Si12
Energy released: 350 kcal/mol, ±2%

Relaxed positions (Å):
Si 5.48 0.63 0.46
Si 7.03 2.39 0.76
Si 7.34 2.90 -1.57
Si 7.18 0.57 -1.23
Si 7.42 -0.40 1.27
Si 8.36 -1.47 -0.68
Si 9.31 -3.25 -1.75
Si 10.80 -1.70 -1.03
Si 9.97 0.17 0.04
Si 9.35 2.36 -0.47
Si 8.94 3.39 1.70
Si 9.13 1.05 1.98


# Spring of single atoms of C and F, C13F12

Start (Å):
F (2.09, 0.06, 0.02); F (1.64, 1.16, 0.24); F (0.55, 1.96, 0.59); F (-0.72, 1.88, 0.85); C (-1.63, 1.15, 1.16); C (-2.05, -0.17, 1.29); F (-1.53, -1.35, 1.64); C (-0.49, -1.97, 1.87); C (0.74, -1.78, 2.07); F (1.77, -0.99, 2.56); F (1.89, 0.43, 2.74); F (1.40, 1.38, 2.94); C (0.19, 1.89, 3.24); C (-1.04, 1.86, 3.61); C (-1.83, 0.83, 3.70); C (-1.95, -0.62, 4.10); F (-1.22, -1.52, 4.32); F (-0.02, -2.06, 4.64); C (1.13, -1.68, 4.87); C (1.89, -0.58, 5.19); C (1.90, 0.74, 5.39); F (1.15, 1.68, 5.61); C (-0.17, 1.97, 5.96); C (-1.33, 1.49, 6.19); F (-1.95, 0.35, 6.42)

Relaxed: C11F8, C2F2 and F2
Energy released: 1767 kcal/mol, ±2%


# Tree of single atoms of Ca and F, Ca6F6

Start (Å):
F 0.12 -0.07 0.01
Ca -0.02 2.39 -0.06
F 0.00 4.58 -0.01
Ca 0.06 6.89 -0.04
F -0.00 9.21 -0.04
Ca 0.08 11.43 0.04
F -4.95 5.01 0.04
Ca -2.53 4.24 0.02
F 2.40 4.08 0.12
Ca 4.91 4.88 -0.04
F -3.28 8.94 -0.01
Ca 3.34 8.98 -0.04

Relaxed: Ca6F6
Energy released: 263 kcal/mol, ±2%

Heated to 2200 K, 1.5 ps at each temperature: Ca5F6 and Ca